Calculated heats of reaction (gas phase, 298.15 K, ±4 kJ/mol)

reaction	type	reaction enthalpy (kJ/mol)
NS(=O)(=O)C1CCCCC1N=Cc1cnsc1 + O[N+](=O)[O-] -> NS(=O)(=O)C1CCCCC1N=Cc1cnsc1[N+](=O)[O-] + O	nitration of the aromatic ring with nitric acid	-87
NS(=O)(=O)C1CCCCC1N=Cc1cnsc1 + ClCl -> NS(=O)(=O)C1CCC(Cl)CC1N=Cc1cnsc1 + Cl	chlorination of a saturated carbon	-130
NS(=O)(=O)C1CCCCC1N=Cc1cnsc1 + ClCl -> NS(=O)(=O)C1CCCCC1N=Cc1cnsc1Cl + Cl	chlorination of the aromatic ring	-101
NS(=O)(=O)C1CCCCC1N=Cc1cnsc1 + ClCl -> NS(=O)(=O)C1CC(Cl)CCC1N=Cc1cnsc1 + Cl	chlorination of a saturated carbon	-131